Computed forces (eV/Å, ±0.009) and positions (Å), distorted molecules. Atoms in the order of the SMILES, hydrogens last

C=CCC(=O)CNC(C)=O:

Energy above the relaxed shape: 0.557 eV

21
forces, positions
C 1.552 -0.740 -2.041 2.219 -2.836 -0.001
C 0.047 0.634 1.894 1.174 -2.631 0.758
C -2.206 -1.133 -1.088 -0.189 -2.366 0.292
C 0.469 -0.982 0.991 -0.645 -0.940 0.621
O 0.162 0.164 -0.974 -1.075 -0.670 1.732
C -0.103 1.971 0.698 -0.391 0.045 -0.459
N 1.184 -4.291 -2.691 -0.675 1.430 0.045
C -0.422 3.839 1.489 -0.552 2.433 -0.784
C -1.198 -1.793 0.955 -0.884 3.813 -0.148
O 0.530 -0.791 -1.898 -0.154 2.387 -1.910
H 0.359 0.087 1.037 2.063 -2.904 -1.108
H -1.039 0.276 -0.228 3.248 -3.027 0.374
H -0.032 -0.139 -0.134 1.312 -2.540 1.836
H 0.791 0.769 -0.391 -0.922 -3.063 0.800
H 0.134 0.541 1.092 -0.275 -2.604 -0.813
H -0.223 0.054 -0.337 -1.011 -0.205 -1.308
H -0.038 -0.099 0.020 0.648 -0.021 -0.789
H -1.117 0.577 2.807 -0.997 1.436 0.939
H 1.118 0.669 -0.061 -0.014 4.401 -0.096
H 0.315 0.129 -0.820 -1.300 3.700 0.885
H -0.283 0.256 -0.319 -1.616 4.301 -0.761

C[S@](=O)CNC(=O)[C@H](N)c1ccncc1:

Energy above the relaxed shape: 0.544 eV

28
forces, positions
C -2.058 -2.332 -0.815 3.091 0.444 1.541
S 0.033 -0.515 -0.207 1.674 0.766 2.621
O 0.470 0.415 0.091 0.617 -0.252 2.290
C -0.691 0.301 0.169 1.111 2.330 1.779
N -0.591 0.341 1.359 -0.109 2.056 1.085
C -1.934 -1.335 -0.998 -0.045 1.340 -0.055
O 1.573 0.468 -0.173 0.893 1.214 -0.794
C 0.434 0.899 2.890 -1.371 0.609 -0.471
N -2.720 -0.549 -0.911 -2.128 0.414 0.794
C 0.392 -1.263 -1.041 -1.112 -0.645 -1.181
C 0.749 -0.972 -0.082 -1.667 -0.847 -2.448
C -0.037 -0.164 0.663 -1.410 -2.048 -3.132
N -0.786 0.691 -1.089 -0.704 -3.082 -2.603
C 1.700 0.477 2.090 -0.220 -2.886 -1.403
C -0.738 -0.288 -0.779 -0.341 -1.688 -0.653
H 0.017 0.445 -0.023 3.488 -0.534 1.850
H 0.147 0.101 0.633 2.724 0.375 0.497
H 1.641 1.694 0.360 3.776 1.205 1.636
H -0.090 -0.151 -0.137 0.963 3.076 2.563
H 0.529 -0.021 -0.255 1.840 2.688 1.077
H 0.948 0.083 -0.945 -0.955 1.869 1.667
H -0.273 0.207 -0.539 -1.938 1.317 -1.046
H 0.032 -0.066 -0.295 -1.689 -0.276 1.398
H 2.352 0.719 0.785 -3.120 0.051 0.535
H -0.324 0.218 -0.384 -2.226 -0.053 -2.893
H -0.036 0.151 0.032 -1.796 -2.231 -4.127
H -0.975 0.514 -0.592 0.463 -3.661 -0.962
H 0.234 -0.066 0.193 0.106 -1.588 0.320

CC(=O)CC[C@H](CC=O)c1ccccc1:

Energy above the relaxed shape: 6.257 eV

31
forces, positions
C -1.443 5.690 6.589 2.096 -3.975 -0.022
C -3.616 0.197 2.851 0.976 -2.861 0.199
O 3.377 -1.063 -4.831 0.334 -2.687 1.340
C -0.780 -4.755 4.876 0.472 -1.985 -1.044
C 4.485 3.806 -0.304 -0.463 -0.942 -0.741
C -4.458 -0.574 -3.544 0.320 0.451 -0.107
C 0.358 -5.271 1.290 0.745 0.381 1.254
C 6.898 -3.617 1.313 2.074 -0.261 1.301
O -5.128 2.240 2.905 2.998 -0.659 0.446
C -1.452 -0.383 1.522 -0.777 1.515 -0.184
C 4.348 13.439 -9.334 -1.971 1.416 0.659
C -1.574 -5.050 5.032 -2.900 2.508 0.461
C -1.692 6.597 -3.490 -2.682 3.536 -0.295
C 0.020 2.045 -1.890 -1.540 3.615 -1.080
C 1.932 -1.702 0.159 -0.628 2.627 -1.014
H 0.771 -0.272 0.595 2.928 -3.282 -0.116
H 0.523 0.064 -0.496 2.061 -4.567 0.899
H -0.823 -3.504 -5.747 2.087 -4.445 -0.849
H -1.293 -1.021 -0.963 0.165 -2.755 -1.692
H 5.152 2.426 -2.648 1.299 -1.727 -1.467
H -1.259 1.269 -1.490 -0.746 -0.673 -1.703
H -3.305 -1.034 2.568 -1.227 -1.243 -0.188
H -0.009 0.120 0.120 1.126 0.658 -0.811
H -0.426 2.489 1.217 1.036 1.254 1.718
H 1.658 2.092 -1.166 0.039 -0.355 1.908
H -1.224 0.617 -2.708 2.483 -0.450 2.476
H -3.186 -11.551 6.551 -2.168 0.653 1.037
H 1.007 0.042 -0.963 -3.828 2.468 1.107
H 2.214 -2.861 0.650 -3.498 4.475 -0.436
H -0.649 -0.842 1.413 -1.333 4.419 -1.860
H -0.424 0.368 -0.076 0.303 2.622 -1.588

CCC[C@H](O)[C@H](O)Br:

Energy above the relaxed shape: 0.895 eV

19
forces, positions
C 0.247 1.984 1.817 -1.875 -1.520 -1.393
C 0.913 -2.312 -1.577 -1.265 -0.618 -0.249
C 2.328 -1.995 1.980 0.005 0.036 -0.792
C 1.055 1.308 0.316 0.612 0.975 0.220
O -4.532 2.972 1.621 1.911 1.592 -0.182
C 3.372 0.663 -1.120 0.821 0.526 1.653
O -0.500 -0.704 -0.682 1.399 1.536 2.397
Br -0.105 0.033 -0.099 2.072 -1.075 1.646
H -0.061 0.106 -0.363 -2.079 -0.940 -2.275
H -1.121 -0.359 0.238 -2.741 -2.014 -1.045
H 1.273 -1.328 -0.798 -1.160 -2.255 -1.554
H -1.665 1.565 0.619 -1.915 0.123 0.052
H 0.200 0.680 -0.752 -1.085 -1.286 0.634
H -1.069 0.736 -0.124 0.806 -0.767 -0.930
H -0.599 0.471 -1.021 -0.067 0.560 -1.706
H -0.156 0.507 -0.357 -0.051 1.814 0.388
H 2.975 -3.815 -1.551 2.407 0.911 -0.459
H -3.071 -1.198 1.652 0.035 0.131 2.125
H 0.518 0.681 0.200 1.999 1.880 1.725

CC(=O)O/C=C\C=C\C(C)C:

Energy above the relaxed shape: 2.463 eV

25
forces, positions
C -1.953 -2.397 1.883 -0.103 -0.975 4.540
C 2.230 0.463 13.863 0.710 0.041 3.852
O -0.349 -0.078 -2.055 1.438 0.713 4.622
O 0.058 1.712 -12.349 0.582 0.090 2.696
C -3.254 -2.511 -1.310 1.397 1.075 1.934
C -0.430 -1.697 1.420 1.139 1.156 0.617
C 3.451 3.984 3.204 0.252 0.264 -0.216
C -0.275 -0.939 -6.143 0.162 0.543 -1.456
C -1.613 2.610 1.034 -0.667 -0.351 -2.425
C -0.517 -3.410 0.582 0.130 -1.046 -3.438
C -0.956 -0.692 1.837 -1.733 0.587 -3.165
H 0.405 0.100 -0.594 -1.193 -0.851 4.415
H -0.176 0.598 0.196 0.136 -1.990 4.152
H 0.721 0.428 -1.844 -0.047 -1.021 5.685
H 1.522 1.445 1.254 1.928 1.655 2.583
H 0.522 0.837 -0.961 1.716 1.903 0.159
H -2.093 -2.727 1.703 -0.316 -0.397 0.266
H -0.573 -0.199 0.872 0.825 1.245 -2.013
H -0.154 0.062 -0.136 -1.189 -1.076 -1.795
H 1.586 2.193 -1.866 0.702 -0.437 -4.010
H -0.261 0.066 0.047 0.841 -1.760 -2.998
H 0.340 0.306 0.289 -0.531 -1.631 -4.108
H -0.001 -0.002 -0.119 -1.212 1.370 -3.709
H 0.704 0.793 0.861 -2.375 -0.023 -3.873
H 1.066 -0.947 -1.666 -2.399 1.099 -2.348

C=C/C=C\C(=O)OC:

Energy above the relaxed shape: 2.429 eV

16
forces, positions
C -0.065 -0.020 -0.065 3.053 -1.094 -1.133
C -0.047 0.005 -0.030 1.920 -0.640 -0.580
C 0.371 -0.088 -0.021 0.668 -0.678 -1.315
C 0.302 0.343 1.033 -0.542 -0.261 -0.901
C 3.636 1.160 4.728 -0.829 0.333 0.417
O -5.872 -1.375 -6.457 0.188 0.592 1.587
O 1.998 -0.239 0.466 -2.136 0.646 0.504
C -0.191 0.164 0.364 -2.519 1.243 1.746
H 0.020 -0.012 -0.017 3.062 -1.498 -2.137
H 0.008 0.007 0.010 3.990 -1.072 -0.597
H -0.113 0.044 0.058 1.909 -0.235 0.420
H -0.020 0.001 -0.012 0.728 -1.094 -2.315
H -0.092 0.062 0.097 -1.392 -0.353 -1.561
H 0.049 -0.041 -0.041 -1.974 2.170 1.902
H 0.050 -0.004 -0.084 -2.312 0.567 2.572
H -0.032 -0.007 -0.032 -3.582 1.432 1.661

CSC(=O)/C=C\[C@H](O)Br:

Energy above the relaxed shape: 2.496 eV

16
forces, positions
C 2.656 3.490 -0.382 1.050 -2.802 -1.549
S 1.357 -1.588 -0.403 1.884 -1.264 -0.839
C 4.972 1.550 -0.167 0.514 -0.428 -0.201
O -4.904 -0.399 0.464 -0.525 -0.943 -0.359
C -16.717 -2.359 0.882 1.006 0.878 0.409
C 2.572 -0.121 -3.644 0.070 1.647 1.166
C 1.897 2.383 1.154 -1.451 1.719 1.181
O -0.561 -2.617 -0.949 -2.170 0.640 1.190
Br 0.441 -0.453 0.633 -2.009 2.996 -0.411
H -1.226 0.459 -2.128 0.464 -2.329 -2.249
H -2.096 -1.899 3.065 0.425 -3.201 -0.890
H 0.852 -0.794 -0.455 1.807 -3.413 -1.937
H 12.188 1.989 1.131 1.873 1.013 0.523
H -0.683 0.001 0.897 0.596 2.583 1.376
H -0.415 -0.472 -0.911 -1.660 2.366 2.067
H -0.335 0.830 0.817 -1.805 -0.030 0.529

COC[C@H](CC(F)F)C(=O)O:

Energy above the relaxed shape: 5.649 eV

21
forces, positions
C -3.317 2.905 -0.387 -0.984 1.150 2.870
O 0.606 -3.328 -4.002 -0.025 0.944 1.951
C -0.296 1.845 -2.482 -0.654 0.485 0.715
C 3.929 3.198 12.720 0.391 -0.168 -0.415
C -5.026 -3.704 -14.467 -0.198 -0.114 -1.549
C -7.591 14.765 0.105 0.953 -0.449 -2.759
F -0.666 -0.038 1.409 0.467 -0.306 -4.084
F 0.205 -1.788 0.319 1.772 0.691 -2.674
C 1.328 -5.321 -0.346 0.893 -1.452 0.119
O -0.108 4.164 3.285 0.965 -2.492 -0.618
O 1.167 -4.744 -6.073 1.286 -1.499 1.531
H 0.372 0.896 2.102 -0.419 1.333 3.718
H 0.638 -1.671 1.650 -1.561 2.106 2.443
H 0.514 -0.152 -0.575 -1.736 0.375 3.100
H 1.027 -1.615 1.269 -1.093 1.436 0.145
H 1.236 0.267 0.911 -1.578 -0.169 0.759
H -0.432 -0.951 0.040 1.216 0.611 -0.354
H 1.359 3.026 1.032 -0.923 -1.131 -1.806
H 0.778 -1.603 0.647 -0.693 0.862 -1.898
H 6.394 -11.375 0.158 1.331 -1.239 -2.866
H -2.118 5.224 2.688 0.918 -0.761 1.836